**Computed geometry (gas phase, Å, at the energy minimum)**

**CC(C)(C)[C@@H](O)Cc1ccc(NN)cc1C[C@@]12CCC[C@H]1CCO2, C20H32N2O2**

Rotational constants (GHz): 0.248, 0.200, 0.127

56
C20H32N2O2
C -2.61 -3.56 -1.47
C -1.39 -2.72 -1.86
C -0.46 -3.55 -2.74
C -1.87 -1.49 -2.62
C -0.68 -2.28 -0.57
O -0.40 -3.45 0.20
C 0.61 -1.48 -0.78
C 1.16 -0.98 0.53
C 2.17 -1.69 1.16
C 2.69 -1.33 2.40
C 2.17 -0.20 3.05
N 2.61 0.20 4.31
N 3.89 -0.17 4.76
C 1.15 0.52 2.42
C 0.64 0.16 1.18
C -0.44 1.02 0.56
C 0.05 2.43 0.18
C 1.16 2.36 -0.86
C 0.37 2.21 -2.19
C -1.12 2.58 -1.90
C -0.98 3.27 -0.55
C -1.99 3.54 0.54
C -1.03 3.68 1.76
O 0.27 3.20 1.36
H -3.27 -3.00 -0.82
H -3.17 -3.83 -2.37
H -2.31 -4.47 -0.96
H 0.36 -2.95 -3.13
H -1.02 -3.94 -3.60
H -0.05 -4.39 -2.19
H -1.05 -0.88 -2.99
H -2.46 -1.79 -3.48
H -2.51 -0.86 -1.99
H -1.39 -1.65 -0.01
H 0.09 -3.17 0.98
H 1.34 -2.14 -1.24
H 0.44 -0.66 -1.47
H 2.58 -2.57 0.67
H 3.47 -1.91 2.86
H 2.46 1.18 4.48
H 3.84 -1.10 5.15
H 4.54 -0.21 3.97
H 0.76 1.41 2.91
H -1.26 1.11 1.27
H -0.84 0.53 -0.32
H 1.72 3.30 -0.84
H 1.87 1.55 -0.70
H 0.44 1.20 -2.59
H 0.78 2.87 -2.95
H -1.54 3.23 -2.67
H -1.75 1.69 -1.84
H -0.46 4.21 -0.74
H -2.69 2.72 0.67
H -2.57 4.45 0.38
H -0.91 4.72 2.07
H -1.39 3.10 2.61

**CC(C)(C)[C@@H](O)Cc1ccc(NN)cc1C[C@]12CCC[C@@H]1CCO2, C20H32N2O2**

Rotational constants (GHz): 0.275, 0.194, 0.131

56
C20H32N2O2
C 3.91 2.57 0.35
C 2.47 2.46 0.86
C 2.44 1.63 2.15
C 1.94 3.86 1.18
C 1.55 1.82 -0.18
O 1.47 2.71 -1.29
C 1.99 0.43 -0.67
C 0.98 -0.17 -1.61
C 1.15 0.01 -2.98
C 0.22 -0.47 -3.90
C -0.90 -1.16 -3.45
N -1.86 -1.58 -4.39
N -2.72 -2.62 -3.96
C -1.08 -1.36 -2.08
C -0.15 -0.87 -1.16
C -0.33 -1.13 0.33
C -1.78 -1.31 0.81
C -2.61 -0.06 0.56
C -2.17 0.86 1.74
C -1.53 -0.05 2.84
C -1.90 -1.43 2.33
C -1.28 -2.78 2.59
C -1.77 -3.54 1.33
O -2.29 -2.57 0.39
H 4.51 3.13 1.07
H 4.37 1.59 0.23
H 3.94 3.10 -0.60
H 1.42 1.52 2.51
H 3.01 2.13 2.93
H 2.87 0.64 2.01
H 2.52 4.31 1.98
H 0.90 3.81 1.51
H 1.98 4.50 0.30
H 0.56 1.73 0.27
H 0.95 2.27 -1.97
H 2.17 -0.23 0.18
H 2.94 0.54 -1.19
H 2.03 0.52 -3.34
H 0.38 -0.32 -4.96
H -1.45 -1.73 -5.30
H -2.34 -3.53 -4.19
H -3.61 -2.50 -4.43
H -1.94 -1.92 -1.74
H 0.11 -0.30 0.88
H 0.25 -2.01 0.59
H -2.43 0.40 -0.41
H -3.66 -0.32 0.63
H -3.03 1.41 2.13
H -1.45 1.61 1.39
H -0.45 0.09 2.89
H -1.93 0.16 3.82
H -2.98 -1.54 2.48
H -1.64 -3.26 3.51
H -0.20 -2.74 2.63
H -2.59 -4.23 1.55
H -0.96 -4.11 0.86

**CC(C)(C)[C@@H](O)Cc1ccc(NN)cc1C[C@]12CCC[C@H]1CCO2, C20H32N2O2**

Rotational constants (GHz): 0.238, 0.204, 0.125

56
C20H32N2O2
C -2.42 1.72 2.38
C -3.13 0.59 1.62
C -4.46 1.09 1.08
C -3.37 -0.56 2.59
C -2.21 0.08 0.50
O -2.85 -1.04 -0.10
C -1.86 1.12 -0.58
C -0.95 0.54 -1.63
C -1.50 0.09 -2.83
C -0.73 -0.49 -3.83
C 0.65 -0.60 -3.66
N 1.47 -1.21 -4.61
N 1.08 -1.21 -5.96
C 1.22 -0.14 -2.47
C 0.45 0.41 -1.45
C 1.12 0.89 -0.19
C 2.09 -0.10 0.47
C 1.54 -1.52 0.60
C 2.14 -2.05 1.90
C 2.05 -0.83 2.81
C 2.49 0.33 1.91
C 4.01 0.53 1.84
C 4.24 0.72 0.35
O 3.32 -0.17 -0.27
H -1.43 1.40 2.72
H -3.00 2.00 3.26
H -2.30 2.61 1.77
H -4.34 1.98 0.46
H -5.12 1.35 1.91
H -4.95 0.32 0.48
H -3.98 -0.22 3.44
H -2.43 -0.95 2.99
H -3.89 -1.38 2.10
H -1.28 -0.25 0.98
H -2.32 -1.29 -0.87
H -2.79 1.44 -1.06
H -1.42 1.99 -0.11
H -2.57 0.19 -2.98
H -1.20 -0.83 -4.74
H 2.44 -0.92 -4.53
H 0.56 -0.37 -6.18
H 0.48 -2.00 -6.12
H 2.28 -0.23 -2.32
H 1.68 1.81 -0.39
H 0.37 1.15 0.56
H 1.78 -2.12 -0.28
H 0.45 -1.49 0.68
H 3.18 -2.33 1.74
H 1.61 -2.92 2.29
H 1.02 -0.69 3.13
H 2.67 -0.91 3.71
H 2.00 1.27 2.18
H 4.35 1.36 2.44
H 4.52 -0.38 2.17
H 4.02 1.76 0.05
H 5.24 0.46 0.01